Geometry, computed (gas phase, Å, at the energy minimum)

39
C16H19N3O
C 0.8058 0.5952 -1.7128
H -2.6700 1.7333 -0.6408
H 0.6363 0.0022 -5.1306
C 1.1327 2.5284 1.5308
C 0.8448 -0.9311 -0.0077
C -2.4571 1.0434 0.1642
C 0.9124 1.6696 -0.8368
H -0.5477 -4.0713 -0.0350
C -0.6337 -2.9841 -0.0278
C 1.0094 1.4195 0.5279
C 0.7018 0.8521 -3.1893
H -2.7146 -3.0913 0.4961
H 0.8501 -2.4793 1.4712
N -2.2957 1.6104 1.3592
H -1.7142 -1.0435 3.1346
H 0.9040 2.6748 -1.2341
H 0.7075 3.4388 1.1089
C 0.9958 0.0863 0.9307
H -2.4623 -0.7181 -1.0712
H -0.2185 -0.9451 -3.8802
H 1.0547 -0.1612 1.9832
C -1.9296 -0.4822 2.2331
H 1.5090 -2.9366 -0.0945
H 2.6594 3.5683 2.6641
H -0.8381 -2.6766 -1.0547
N -2.0406 0.8313 2.4090
N 0.7637 -0.6817 -1.3190
C 2.5882 2.7674 1.9302
C 0.7095 -2.3771 0.3931
H 3.1873 3.0435 1.0630
H -1.6387 -3.0254 1.8790
O 0.6490 1.9907 -3.6075
H 1.5243 -0.9794 -3.9254
H 3.0236 1.8678 2.3647
H 0.5376 2.2778 2.4099
C -2.3479 -0.3234 -0.0705
C -2.0478 -1.1372 1.0049
C -1.8110 -2.6150 0.8820
C 0.6605 -0.3412 -4.1015
SMILES: CCc1cc(CCCc2ccnnc2)nc(C(C)=O)c1

17
C3H10N2OSi
H -0.7165 -3.0478 0.0669
N -0.7424 -1.0505 -0.4718
C 0.9501 0.6610 -0.1990
H -2.0724 -2.1465 0.7430
H 2.0324 0.5224 -0.2858
H 0.9728 3.1658 0.8664
H 0.7316 0.8337 -2.2351
O 0.9533 -1.4066 0.9933
H -2.0651 -2.5665 -0.9804
H 1.5067 1.3973 2.4242
C -1.4445 -2.2689 -0.1399
Si 0.6519 1.7859 1.2942
H -0.7728 1.7241 1.6712
H 0.4510 2.2256 -1.4460
C 0.3959 -0.7049 0.1611
H -1.1522 -0.3487 -1.0650
N 0.3205 1.2247 -1.3974
SMILES: CNC(=O)[C@@H](N)[SiH3]

27
C11H13NO2
C 2.6911 -1.8724 2.1688
C -1.0872 -1.8041 1.7682
C -0.2613 0.9458 -0.6862
H 3.0343 -1.1101 2.8716
H 0.3138 -2.9489 2.9297
C 1.1304 -0.5098 0.7347
C -2.5162 2.5237 -3.0167
C -1.4208 2.7118 -1.9995
H -2.2485 -0.5532 0.4810
O -3.4302 1.7474 -2.9369
H -1.9510 -2.3229 2.1599
O -2.3704 3.3725 -4.0561
H -0.4710 2.8168 -2.5224
C 1.3088 -1.5125 1.6871
C -0.1414 -0.1338 0.3020
C 0.1896 -2.1591 2.2000
H -1.6182 3.6758 -1.5204
H -3.1179 3.2082 -4.6446
H 2.6294 -2.8135 2.7259
N 3.6441 -1.9022 1.0607
H 4.5738 -2.0992 1.4049
C -1.3790 1.6110 -0.9915
C -1.2549 -0.8023 0.8261
H 3.4023 -2.6457 0.4182
H -2.3153 1.3735 -0.5031
H 2.0043 -0.0197 0.3253
H 0.6615 1.2228 -1.1869
SMILES: NCc1cccc(/C=C/CC(=O)O)c1

13
C3H4F3NOS
H 1.3869 1.2478 -0.8678
F -0.5885 -2.5429 -0.6757
C 0.6722 1.3977 -0.0621
F 1.2183 -2.9869 0.3920
O 0.6856 -0.9156 0.1721
C 0.1762 -2.1719 0.3367
F -0.5093 -2.2959 1.4599
H 1.2497 1.5339 0.8518
S -0.2636 2.9158 -0.3091
N -1.4199 0.0236 0.1402
H -1.8578 0.9394 0.0660
H -0.5741 2.6944 -1.5909
C -0.1756 0.1606 0.0869
SMILES: N=C(CS)OC(F)(F)F

19
C5H10FNO2
C -0.4775 0.8807 -0.6751
H -2.0256 -0.4521 0.0315
F -1.1924 0.8144 2.2542
H -0.1467 1.3260 -1.6145
H 1.5373 0.9086 0.0665
H 0.7656 1.2216 2.3880
H -2.4845 0.5071 -1.3679
N 0.5240 -0.4559 1.2431
H -0.7676 1.6945 -0.0125
C 1.2281 -0.8958 -0.9903
H 0.1873 -0.2420 3.2467
O 1.8331 -0.3638 -2.0686
C 0.1392 0.3334 2.3268
H -1.4069 -0.8708 -1.5686
H 2.0735 -1.1048 -2.6395
C -1.6640 -0.0412 -0.9092
C 0.7374 0.1729 -0.0418
O 1.0679 -2.0787 -0.8457
H 0.0718 -1.3542 1.1768
SMILES: CC[C@@H](NCF)C(=O)O

23
C8H11N3Si
H 1.2614 1.9902 -1.3284
H 1.7942 -2.2116 -0.8522
Si 0.2883 -0.2619 -1.1659
H -1.6696 1.0548 -1.8567
C 1.5988 0.9876 -1.5914
H 0.1357 -2.7406 -1.1562
H 0.4004 -2.0229 1.4020
C -0.8413 1.3623 2.3086
H -1.1147 0.0209 -3.1770
H 1.1370 -2.1659 -2.4834
C 0.8935 -2.0061 -1.4323
C -0.1030 -0.0507 0.6772
H 1.8193 0.9711 -2.6596
C -1.2863 0.0639 -2.1006
C -1.3232 2.6828 2.6645
H -2.0554 -0.6680 -1.8523
N -0.5545 1.1745 1.0237
H -0.2053 -1.4427 3.7612
C 0.0398 -1.0358 1.6533
H 2.5262 0.7902 -1.0531
C -0.2943 -0.7177 2.9628
N -1.7056 3.7374 2.9448
N -0.7414 0.4882 3.3113
SMILES: C[Si](C)(C)c1ccnc(C#N)n1